## Isomers of C14H22N6O2S, calculated (gas phase, 298.15 K, ±1 kcal/mol)

| isomer | ΔH relative to the lowest isomer listed (kcal/mol) |
| --- | --- |
| C=C[C@@H](O)n1nnnc1/C(=N/O)N(C)[C@@H]1C[C@@H](C)[C@@H]2CCS[C@@H]21 | 59.0 |
| N[C@@H]1C[C@H]2NCSC[C@@]2(CNc2cc(/C=N/O)c(CO)nn2)C1 | 42.2 |
| C#CCOc1nc(C[C@@H](C(N)=O)[C@]2(CN)CSCN2)c(CN)[nH]1 | 17.6 |
| CN(C)/C(=N/c1snnc1C(=O)O)[C@@H]1CCC[C@@H]2NCNC[C@H]21 | 0.0 |